Bond dissociation enthalpy by substituent, computed (isolated molecules, 298.15 K, ±0.5 kcal/mol)

substituent: molecule; product; bond dissociation enthalpy (kcal/mol)
4-chlorophenyl: NCCCc1ccc(Cl)cc1; NCC[CH]c1ccc(Cl)cc1 + [H]; 88.0
nitro: NCCC[N+](=O)[O-]; NCC[CH][N+](=O)[O-] + [H]; 97.3
trimethylsilyl: C[Si](C)(C)CCCN; C[Si](C)(C)[CH]CCN + [H]; 97.7
methyl: CCCCN; C[CH]CCN + [H]; 98.3
trifluoromethyl: NCCCC(F)(F)F; NCC[CH]C(F)(F)F + [H]; 101.9

difluoromethyl: FC(F)CCC(Cl)Cl; FC(F)CC[CH]Cl + [Cl]; 79.4
hydroxymethyl: OCCCC(Cl)Cl; OCCC[CH]Cl + [Cl]; 79.9
tert-butyl: CC(C)(C)CCC(Cl)Cl; CC(C)(C)CC[CH]Cl + [Cl]; 80.1
H: CCC(Cl)Cl; CC[CH]Cl + [Cl]; 80.1
amino: NCCC(Cl)Cl; NCC[CH]Cl + [Cl]; 80.3

methylsulfonyl: C=CCC(=O)c1cccc(S(C)(=O)=O)c1; C=CC[C]=O + CS(=O)(=O)c1c[c]ccc1; 98.0
cyclopropyl: C=CCC(=O)c1cccc(C2CC2)c1; C=CC[C]=O + [c]1cccc(C2CC2)c1; 98.1
amino: C=CCC(=O)c1cccc(N)c1; C=CC[C]=O + Nc1c[c]ccc1; 98.1
aminomethyl: C=CCC(=O)c1cccc(CN)c1; C=CC[C]=O + NCc1c[c]ccc1; 98.1
acetamido: C=CCC(=O)c1cccc(NC(C)=O)c1; C=CC[C]=O + CC(=O)Nc1c[c]ccc1; 98.4